# Electron affinities of radicals (calculated, isolated molecules, 298.15 K, ±0.02 eV)

radical	anion	electron affinity (eV)
CCOc1cnc([NH])s1	CCOc1cnc([NH-])s1	1.750
CCOc1cnc([O])s1	CCOc1cnc([O-])s1	2.327
CCOc1cnc([S])o1	CCOc1cnc([S-])o1	2.413
CCOC1=CN=C[N]1	CCOc1cnc[n-]1	2.136
CCOc1csc([O])c1	CCOc1csc([O-])c1	2.003